**Geometry (calculated, gas phase, Å, at the energy minimum)**

C=C[C@H](C#N)C[C@H](C=C)SC, C9H13NS:

Rotational constants (GHz): 1.459, 0.525, 0.503

24
C=C[C@H](C#N)C[C@H](C=C)SC
C -0.7480 -0.0888 -0.4200
C 1.3137 -0.0547 1.1183
H 3.7353 1.3071 1.3880
C -0.0231 0.6020 0.7323
C 1.9424 0.6551 2.2876
S -1.2073 -1.7717 0.1100
H -2.0381 -3.4665 -1.2996
H 0.1633 1.6400 0.4528
C -1.7121 -2.4453 -1.4796
C 2.2056 -0.0896 -0.0441
H -0.0701 -0.1845 -1.2717
H -1.4885 0.8791 -2.8722
C 3.1172 1.2787 2.2753
C -1.9658 0.6710 -0.8310
H 3.4882 1.7718 3.1613
H -0.6650 0.6113 1.6163
H 1.1171 -1.0937 1.3944
H -2.6898 0.8676 -0.0474
H -0.8739 -2.4538 -2.1730
H -2.5361 -1.8694 -1.8942
C -2.1989 1.0753 -2.0794
N 2.8872 -0.0979 -0.9781
H -3.0970 1.6173 -2.3369
H 1.3438 0.6397 3.1907

C=C[C@H](C#N)C[C@H](C=C)c1ccc(N)cc1, C14H16N2:

Rotational constants (GHz): 0.689, 0.348, 0.285

32
C=C[C@H](C#N)C[C@H](C=C)c1ccc(N)cc1
C 1.1496 -1.2364 0.0287
H 1.8669 -1.9644 0.4113
H 2.4946 -0.6945 -2.3620
C -2.6931 0.7648 -0.9156
C -0.4822 -3.4543 0.9791
H -1.0674 -4.2883 1.3379
H -1.8747 -1.2082 -0.8444
H 1.1793 0.7481 -0.7802
H 0.2544 -3.6651 0.2165
H 0.7027 -1.6572 -0.8750
C 0.0580 -0.9778 1.0687
C -0.9057 1.3660 1.1107
C -0.6704 -2.2310 1.4727
C 2.9204 -0.2690 -1.4608
H -1.7387 3.3422 1.0591
N 3.0053 1.1533 1.7149
C -2.6692 2.0592 -0.3897
H 4.8846 -0.3281 -2.1938
H -3.2717 3.9717 -0.6977
H -3.3976 0.5214 -1.7007
C 2.5271 0.6679 0.7803
C 1.9090 0.0337 -0.3876
H -1.4287 -2.0848 2.2344
C -0.9206 0.0747 0.5880
H -0.2044 1.6140 1.8979
C -1.8316 -0.2082 -0.4306
N -3.5780 3.0229 -0.8331
C 4.2328 -0.0707 -1.3724
H 4.6836 0.3531 -0.4852
H -3.9081 2.8772 -1.7725
H 0.5396 -0.5797 1.9680
C -1.7659 2.3474 0.6331

C=C[C@H](C#N)C[C@@H](C=C)c1ccc(N)cc1, C14H16N2:

Rotational constants (GHz): 1.004, 0.247, 0.235

32
C=C[C@H](C#N)C[C@@H](C=C)c1ccc(N)cc1
H 2.2410 -1.1275 0.2801
C 1.6524 -0.6826 1.0776
C 0.3773 2.3235 -0.1206
H 0.4397 4.3444 -0.8356
C -1.0361 -2.1256 1.3508
H 3.0639 -1.1542 2.5706
C 2.1121 -0.7041 2.3278
C 0.9338 2.9457 -2.3876
C -1.8970 -3.2482 0.8359
H -1.5559 -0.6843 -0.1670
C 0.5399 0.9707 -0.4096
N 1.1855 3.9252 -3.3522
C -1.6885 -1.3956 2.4418
H 1.0512 3.6145 -4.2998
C 1.1049 1.5926 -2.6859
H -3.6248 -2.9495 2.0077
H -0.1140 -2.5455 1.7634
H 1.0517 -0.4145 -1.9764
H 0.7104 4.7966 -3.1859
C 0.3406 -0.0719 0.6683
H -1.4292 -3.8454 0.0621
H -0.2199 -1.7465 -0.5881
C 0.5694 3.3000 -1.0889
H -3.6803 -4.3510 0.8009
C 0.9102 0.6254 -1.7099
C -0.6518 -1.1548 0.2219
C -3.1339 -3.5283 1.2371
H 1.5468 -0.2618 3.1382
H 1.3954 1.2994 -3.6865
N -2.2054 -0.7997 3.2876
H -0.0838 0.4319 1.5409
H 0.0946 2.6210 0.8811

C=C[C@H](C#N)C[C@H](C=C)c1ccco1, C12H13NO:

Rotational constants (GHz): 0.787, 0.530, 0.454

27
C=C[C@H](C#N)C[C@H](C=C)c1ccco1
H 0.2125 -2.1350 0.5290
H 4.3267 -1.3047 -1.3410
C -1.0329 2.2166 0.7486
H -1.0041 2.3659 1.8138
C -2.4535 -2.2224 -0.4646
C 1.4965 -0.4022 0.4734
H -1.0152 -0.3301 1.6923
H -0.9947 4.2833 -0.1591
H -3.2414 -0.6041 0.5916
H 3.3241 0.2442 -1.4530
H 0.1641 -1.2185 -0.9766
H -1.5942 -2.7523 -0.8498
C 1.5711 -0.2049 1.9280
H -3.4246 -2.6468 -0.6725
C -1.0584 -0.3959 0.6007
H 1.4913 0.5894 0.0158
C 2.6978 -1.1632 -0.0184
C 0.1911 -1.1279 0.1095
C -1.0729 1.0163 0.1171
C -1.0209 3.2154 -0.2802
H -1.0581 2.8491 -2.4830
C -2.3429 -1.0960 0.2362
C -1.0497 2.5417 -1.4539
O -1.0802 1.1981 -1.2353
H 2.8785 -2.1269 0.4430
C 3.4915 -0.7184 -0.9883
N 1.5986 -0.0709 3.0765

C=C[C@H](C#N)C[C@@H](C=C)c1ccco1, C12H13NO:

Rotational constants (GHz): 1.109, 0.388, 0.357

27
C=C[C@H](C#N)C[C@@H](C=C)c1ccco1
H -3.8461 0.1116 2.4982
C -2.6867 -1.6034 -0.0626
H -0.6319 1.0750 -1.0898
H -0.0387 1.3552 0.5427
N 1.8863 -0.5954 -2.9665
C 0.0846 0.7299 -0.3422
H -0.0870 -1.3466 -0.8830
H 2.2270 0.6378 -0.1085
H 2.7300 4.2067 -0.8398
C -3.3755 -0.4030 1.6817
H -4.8147 -1.6851 0.6851
H 1.1449 2.7887 -2.0315
C 2.6117 3.1657 -0.5787
H 2.2799 -2.5005 1.6834
C 0.7019 -1.2404 1.0857
O -2.0550 -0.1294 1.4873
H 1.7712 -2.6225 -0.0905
C 1.6344 -2.1690 0.8830
H 3.2237 2.7799 0.2259
C -3.8159 -1.2955 0.7652
C 1.5108 0.9446 -0.8727
C 1.7400 0.0884 -2.0451
H -2.6491 -2.2789 -0.8987
C 1.7469 2.3885 -1.2240
C -1.6494 -0.8732 0.4169
C -0.2222 -0.7338 0.0110
H 0.5789 -0.7953 2.0676

C=C[C@H](C#N)C[C@@H](C=C)c1ccncc1, C13H14N2:

Rotational constants (GHz): 1.061, 0.318, 0.299

29
C=C[C@H](C#N)C[C@@H](C=C)c1ccncc1
C -0.0085 0.5622 -0.7108
H 0.2128 -3.0047 0.6546
H -0.2068 -0.1132 -1.5443
N -3.1110 -2.9565 1.1900
H -0.8876 1.1993 -0.5936
H -4.2861 -1.2774 1.3403
C 1.5724 2.2537 -3.4400
H -1.7437 -4.4782 1.0054
C 0.4365 0.6294 1.7599
H 1.1142 -0.8660 0.4253
H 2.4454 1.6263 -3.5586
H -0.4186 1.2075 2.0966
H 1.7124 1.4006 3.2468
H 2.4694 0.1789 2.0824
C -0.9465 -1.1961 0.7915
C -0.7689 -2.5748 0.8004
C 0.2170 -0.2595 0.5676
H 0.0102 2.9196 -2.2131
C 0.8811 2.2811 -2.3041
C 2.3955 0.6637 -1.2310
C -1.8682 -3.4028 0.9996
N 3.3376 0.0037 -1.3495
C 1.6009 0.7436 2.3966
H 1.3607 2.1437 -0.2329
H 1.2753 2.8656 -4.2784
C -2.2425 -0.7232 0.9904
C 1.1802 1.4674 -1.0730
C -3.2750 -1.6306 1.1834
H -2.4583 0.3369 0.9984